**Calculated conformers of C=C[C@H](CF)N/C=C\CF (isolated molecules, atoms numbered as in the SMILES, hydrogens last, machine-learned potential, ±0.4 kJ/mol)**

conformer: shape, relative energy (kJ/mol)
1: C1-C2-C3-C4 -112°; C2-C3-C4-F5 -178°; C2-C3-N6-C7 -61°; C3-N6-C7-C8 -148°; C7-C8-C9-F10 -72°, 0.0
2: C1-C2-C3-C4 -120°; C2-C3-C4-F5 -63°; C2-C3-N6-C7 -66°; C3-N6-C7-C8 163°; C7-C8-C9-F10 -56°, 0.2
3: C1-C2-C3-C4 -121°; C2-C3-C4-F5 -63°; C2-C3-N6-C7 -66°; C3-N6-C7-C8 149°; C7-C8-C9-F10 70°, 2.6
4: C1-C2-C3-C4 -120°; C2-C3-C4-F5 59°; C2-C3-N6-C7 -75°; C3-N6-C7-C8 162°; C7-C8-C9-F10 -54°, 4.8
5: C1-C2-C3-C4 -114°; C2-C3-C4-F5 -60°; C2-C3-N6-C7 -175°; C3-N6-C7-C8 38°; C7-C8-C9-F10 -83°, 10.5